Acidities (computed, gas phase, 298.15 K, ±3 kJ/mol)

C=COC(C=CC(N)=O)c1ccc(N)cc1

ion formed,atom,deprotonation enthalpy (kJ/mol)
C=COC(C=CC([NH-])=O)c1ccc(N)cc1,N,1469
C=COC(C=CC(N)=O)c1ccc([NH-])cc1,N,1493

C=COC(C=CC1CC1)c1ccc(N)cc1

ion formed,atom,deprotonation enthalpy (kJ/mol)
C=COC(C=CC1CC1)c1ccc([NH-])cc1,N,1507